Deprotonation enthalpies of NCc1cnccc1N, computed (isolated molecules, 298.15 K, ±0.5 kcal/mol)

ion formed: atom; deprotonation enthalpy (kcal/mol)
[NH-]c1ccncc1CN: N; 354.3